## Conformers (computed, isolated molecules, atoms numbered as in the SMILES, hydrogens last, from a machine-learned potential, ±0.1 kcal/mol)

### CCC[P@@](CCO)[C@@]1(N)C[C@@H]1O

| conformer | shape | ΔE (kcal/mol) |
| --- | --- | --- |
| 1 | C1-C2-C3-P4 171°; C2-C3-P4-C5 -63°; C3-P4-C5-C6 172°; P4-C5-C6-O7 -72°; C5-C6-O7-H24 -11°; hydrogen bond O7-H···N9 1.91 Å; hydrogen bond O12-H···O7 2.24 Å | 0.00 |
| 2 | C1-C2-C3-P4 73°; C2-C3-P4-C5 169°; C3-P4-C5-C6 79°; P4-C5-C6-O7 -58°; C5-C6-O7-H24 79°; hydrogen bond O7-H···N9 1.91 Å; hydrogen bond N9-H···O12 2.24 Å | 2.03 |
| 3 | C1-C2-C3-P4 174°; C2-C3-P4-C5 -62°; C3-P4-C5-C6 177°; P4-C5-C6-O7 -174°; C5-C6-O7-H24 -64°; hydrogen bond O12-H···N9 2.08 Å | 3.28 |
| 4 | C1-C2-C3-P4 -176°; C2-C3-P4-C5 -165°; C3-P4-C5-C6 -169°; P4-C5-C6-O7 -175°; C5-C6-O7-H24 -62°; hydrogen bond O12-H···N9 2.08 Å | 3.41 |
| 5 | C1-C2-C3-P4 -175°; C2-C3-P4-C5 -162°; C3-P4-C5-C6 -70°; P4-C5-C6-O7 -179°; C5-C6-O7-H24 63°; hydrogen bond O12-H···N9 2.09 Å | 3.66 |

### CCC[P@@](CCO)[C@]1(N)C[C@@H]1O

| conformer | shape | ΔE (kcal/mol) |
| --- | --- | --- |
| 1 | C1-C2-C3-P4 66°; C2-C3-P4-C5 70°; C3-P4-C5-C6 43°; P4-C5-C6-O7 72°; C5-C6-O7-H24 -63°; hydrogen bond O7-H···N9 1.87 Å | 0.00 |
| 2 | C1-C2-C3-P4 -178°; C2-C3-P4-C5 80°; C3-P4-C5-C6 79°; P4-C5-C6-O7 -59°; C5-C6-O7-H24 81°; hydrogen bond O7-H···N9 1.92 Å | 0.17 |
| 3 | C1-C2-C3-P4 -70°; C2-C3-P4-C5 -178°; C3-P4-C5-C6 166°; P4-C5-C6-O7 -82°; C5-C6-O7-H24 173°; hydrogen bond N9-H···O7 2.28 Å | 0.92 |
| 4 | C1-C2-C3-P4 179°; C2-C3-P4-C5 166°; C3-P4-C5-C6 176°; P4-C5-C6-O7 -66°; C5-C6-O7-H24 -50°; hydrogen bond N9-H···O7 2.25 Å | 1.68 |
| 5 | C1-C2-C3-P4 -62°; C2-C3-P4-C5 98°; C3-P4-C5-C6 -178°; P4-C5-C6-O7 63°; C5-C6-O7-H24 -51° | 1.81 |

### CO[C@@H](Oc1nnsn1)[C@@H](C)c1cnc(N)c(Cl)c1[N+](=O)[O-]

| conformer | shape | ΔE (kcal/mol) |
| --- | --- | --- |
| 1 | C1-O2-C3-O4 69°; O2-C3-O4-C5 -139°; C3-O4-C5-N6 174°; O2-C3-C10-C11 58°; C3-C10-C12-C13 -78° | 0.00 |
| 2 | C1-O2-C3-O4 71°; O2-C3-O4-C5 -148°; C3-O4-C5-N6 4°; O2-C3-C10-C11 51°; C3-C10-C12-C13 93° | 0.25 |
| 3 | C1-O2-C3-O4 140°; O2-C3-O4-C5 -70°; C3-O4-C5-N6 175°; O2-C3-C10-C11 179°; C3-C10-C12-C13 -91° | 0.33 |
| 4 | C1-O2-C3-O4 71°; O2-C3-O4-C5 -159°; C3-O4-C5-N6 -3°; O2-C3-C10-C11 -51°; C3-C10-C12-C13 -68° | 0.67 |
| 5 | C1-O2-C3-O4 70°; O2-C3-O4-C5 -128°; C3-O4-C5-N6 -13°; O2-C3-C10-C11 178°; C3-C10-C12-C13 -91° | 0.92 |